A molecule relaxed and distorted: calculated positions (Å); atoms in the order of the SMILES, hydrogens last

# CC(=O)O[C@@H](CN)CC(N)=O

Relaxed:
atom x y z
C1 -3.163 0.671 0.318
C2 -1.720 0.694 -0.082
O3 -1.246 1.415 -0.930
O4 -1.004 -0.201 0.613
C5 0.409 -0.244 0.306
C6 1.070 -0.989 1.450
N7 0.965 -0.366 2.757
C8 0.655 -0.926 -1.043
C9 1.800 -0.250 -1.773
N10 1.460 0.933 -2.345
O11 2.921 -0.722 -1.822
H12 -3.252 0.800 1.393
H13 -3.590 -0.297 0.064
H14 -3.694 1.458 -0.205
H15 0.760 0.788 0.277
H16 0.634 -1.989 1.503
H17 2.124 -1.115 1.196
H18 1.444 0.524 2.770
H19 -0.004 -0.189 2.982
H20 -0.243 -0.863 -1.653
H21 0.912 -1.973 -0.900
H22 2.195 1.493 -2.737
H23 0.568 1.351 -2.139

0.483 eV higher:
atom x y z
C1 -3.170 0.650 0.271
C2 -1.749 0.672 -0.107
O3 -1.263 1.436 -0.924
O4 -0.978 -0.214 0.619
C5 0.386 -0.284 0.302
C6 1.086 -1.006 1.500
N7 0.960 -0.359 2.736
C8 0.652 -0.923 -1.027
C9 1.773 -0.263 -1.778
N10 1.460 0.912 -2.325
O11 2.906 -0.754 -1.803
H12 -3.229 0.810 1.345
H13 -3.584 -0.259 0.050
H14 -3.711 1.493 -0.171
H15 0.741 0.778 0.304
H16 0.593 -1.980 1.514
H17 2.126 -1.102 1.199
H18 1.462 0.518 2.793
H19 0.032 -0.212 2.954
H20 -0.235 -0.857 -1.658
H21 0.918 -1.959 -0.910
H22 2.217 1.506 -2.741
H23 0.604 1.344 -2.136